Isomers, computed (gas phase, 298.15 K)

C15H21ClFNS (±1.2 kJ/mol):

isomer: relative enthalpy (kJ/mol)
CS[C@@]1(N(C)c2cccc([C@H](C)Cl)c2)CCC[C@@H]1F: 0.0
CS[C@@]1(N(C)c2cccc([C@@H](C)Cl)c2)CCC[C@@H]1F: 5.9
CS[C@@]1(N(C)c2cccc([C@H](C)Cl)c2)CCC[C@H]1F: 11.7
CS[C@@]1(N(C)c2cccc([C@@H](C)Cl)c2)CCC[C@H]1F: 10.8

C11H14F3N5O4S (±1.4 kJ/mol):

N[C@@H]1CO[C@@H](O)[C@@H](C(F)(F)F)[C@@H]1C(=O)N/C(=N/O)n1cncc1S: 1.6
N[C@@H]1CO[C@@H](O)[C@H](C(F)(F)F)[C@@H]1C(=O)N/C(=N\O)n1cncc1S: 8.1
N[C@@H]1CO[C@@H](O)[C@H](C(F)(F)F)[C@@H]1C(=O)N/C(=N/O)n1cncc1S: 0.0

C17H25N5O (±1.4 kJ/mol):

N#C[C@@H]1CC[C@@H]2[C@@H](CC[C@@H]3CCc4cn[nH]c43)[C@@H](O)NC[C@H]2N1: 0.0
N#C[C@@H]1CC[C@@H]2[C@@H](CC[C@@H]3CCc4cn[nH]c43)[C@H](O)NC[C@@H]2N1: 20.6
N#C[C@@H]1CC[C@@H]2[C@@H](CC[C@@H]3CCc4cn[nH]c43)[C@H](O)NC[C@H]2N1: 1.8
N#C[C@@H]1CC[C@@H]2[C@H](CC[C@@H]3CCc4cn[nH]c43)[C@@H](O)NC[C@@H]2N1: 26.9

C15H26N4O4S (±4 kJ/mol):

NC[C@@]1(C(=O)N[C@@H]2CCCNC2)NC[C@H](C(=O)O)CSC[C@H]1C=O: 0.0
N#CCO[C@@H]1CCN[C@@](O)(CC[C@@]23CNC[C@@H](S(N)(=O)=O)[C@@H]2C3)C1: 175.0
CS(=O)(=O)[C@@]12NC[C@@H](/C=N\O)[C@]1(C/C=N/O)C[C@H]1CCNCC[C@H]12: 405.6
NCOC(=O)[C@@H]1C[C@@H]1NC(=O)[C@H]1C[C@@H]2NCNC[C@H]2[C@H](CCO)S1: 43.3
CS(=O)(=O)CCOc1c[nH]c(CN[C@@H]2CCCN[C@@H]3OCC[C@@H]32)n1: 137.5

C6H6F2N2 (±1.9 kJ/mol):

N#CCC[C@@H](C#N)C(F)F: 0.7
N#CC[C@@H](C#N)CC(F)F: 0.0

C16H30FNO4 (±1.3 kJ/mol):

CCO[C@@]1(CC)[C@@H](C(=O)OC)OC[C@@H]1C(C)(C)[C@H](F)N(C)C: 17.3
CCO[C@@]1(CC)[C@@H](C(=O)OC)OC[C@H]1C(C)(C)[C@@H](F)N(C)C: 4.1
CCO[C@@]1(CC)[C@@H](C(=O)OC)OC[C@H]1C(C)(C)[C@H](F)N(C)C: 0.0
CCO[C@@]1(CC)[C@H](C(=O)OC)OC[C@H]1C(C)(C)[C@@H](F)N(C)C: 12.4

C12H15BN6O2 (±1.3 kJ/mol):

CC(C)(C)c1cc(B(O)O)cnc1/N=N/c1cnncn1: 0.0
CC(C)(C)c1cc(B(O)O)cnc1/N=N\c1cnncn1: 18.4

C9H13NO2 (±0.9 kJ/mol):

CC(=O)C[C@@H]1C(=O)N[C@H]1C1CC1: 0.0
CC(=O)C[C@@H]1C(=O)N[C@@H]1C1CC1: 0.6